Reaction enthalpies from bond strengths (calculated, gas phase, 298.15 K, bond dissociation enthalpies in kcal/mol, ±0.5 kcal/mol)

CCCNC(=O)CC(F)(F)F + ammonia, N → ethylamine, CCN + CNC(=O)CC(F)(F)F: ΔH 11.4 kcal/mol
  broken: C-C in CCCNC(=O)CC(F)(F)F 83.5, N-H in ammonia, N 107.2
  formed: C-N in ethylamine, CCN 85.1, C-H in CNC(=O)CC(F)(F)F 94.2